**Conformers (calculated, isolated molecules, atoms numbered as in the SMILES, hydrogens last, machine-learned potential, ±0.004 eV)**

COC1=C[C@H]1[C@@H]1CO1:

conformer: shape | relative energy (eV)
1: C1-O2-C3-C4 -3°; C4-C5-C6-C7 113° | 0.000
2: C1-O2-C3-C4 -1°; C4-C5-C6-C7 6° | 0.005

CO[C@H]1C=C1C(C)C:

1: C1-O2-C3-C4 89°; C4-C5-C6-C7 116° | 0.000
2: C1-O2-C3-C4 87°; C4-C5-C6-C7 0° | 0.005
3: C1-O2-C3-C4 86°; C4-C5-C6-C7 -123° | 0.011
4: C1-O2-C3-C4 -150°; C4-C5-C6-C7 -126° | 0.013
5: C1-O2-C3-C4 -163°; C4-C5-C6-C7 -133° | 0.025

CO[C@H]1C=C1CCl:

1: C1-O2-C3-C4 89°; C4-C5-C6-Cl7 -4° | 0.000
2: C1-O2-C3-C4 -157°; C4-C5-C6-Cl7 -4° | 0.009
3: C1-O2-C3-C4 -155°; C4-C5-C6-Cl7 -137° | 0.018
4: C1-O2-C3-C4 91°; C4-C5-C6-Cl7 -126° | 0.022

CO[C@H]1C=C1c1ccc(Cl)cc1:

1: C1-O2-C3-C4 88°; C4-C5-C6-C7 -7° | 0.000
2: C1-O2-C3-C4 -154°; C4-C5-C6-C7 -176° | 0.016

COCC1=C[C@H]1C1CC1:

1: C1-O2-C3-C4 71°; O2-C3-C4-C5 2°; C5-C6-C7-C8 123° | 0.000
2: C1-O2-C3-C4 -177°; O2-C3-C4-C5 -139°; C5-C6-C7-C8 127° | 0.004
3: C1-O2-C3-C4 -179°; O2-C3-C4-C5 0°; C5-C6-C7-C8 124° | 0.011
4: C1-O2-C3-C4 71°; O2-C3-C4-C5 2°; C5-C6-C7-C8 -117° | 0.011
5: C1-O2-C3-C4 179°; O2-C3-C4-C5 -1°; C5-C6-C7-C8 -116° | 0.021

COCC1=C[C@H]1c1ccc(N)cc1:

1: C1-O2-C3-C4 -72°; O2-C3-C4-C5 -3°; C5-C6-C7-C8 -155°; C9-C10-N11-H23 -27° | 0.000
2: C1-O2-C3-C4 70°; O2-C3-C4-C5 2°; C5-C6-C7-C8 -153°; C9-C10-N11-H23 155° | 0.006
3: C1-O2-C3-C4 71°; O2-C3-C4-C5 4°; C5-C6-C7-C8 27°; C9-C10-N11-H23 28° | 0.007
4: C1-O2-C3-C4 -74°; O2-C3-C4-C5 -124°; C5-C6-C7-C8 -143°; C9-C10-N11-H23 155° | 0.018
5: C1-O2-C3-C4 68°; O2-C3-C4-C5 -130°; C5-C6-C7-C8 -61°; C9-C10-N11-H23 28° | 0.093